## Geometry, computed (gas phase, Å, at the energy minimum)

33
C12H19NO
C -2.45 0.09 -0.59
C -0.07 -0.77 0.82
C 2.95 0.69 0.71
H 2.30 0.94 2.66
C 0.07 0.13 -0.41
H -0.36 -2.52 -3.37
H -1.38 -0.95 2.37
H -2.46 -1.83 0.37
H 0.76 -0.76 2.80
C 1.12 -0.63 1.77
C -2.47 -0.77 0.67
H -1.08 0.68 -2.15
H 0.81 -1.40 -2.64
H -0.42 -0.79 -3.77
H 1.83 -1.43 1.59
O -1.14 -1.36 -1.92
H -2.58 1.14 -0.30
H 4.64 0.63 -0.80
C -1.13 -0.06 -1.34
H -0.71 2.14 -0.09
C 1.86 0.72 1.68
H -0.11 -1.80 0.46
H 1.34 2.81 1.40
H -3.26 -0.18 -1.25
H 0.06 1.80 2.10
H 0.89 2.07 -0.80
H 0.97 -0.19 -0.93
H -3.38 -0.58 1.23
C 3.85 0.66 -0.10
C 0.85 1.83 1.34
C -0.23 -1.51 -2.97
C 0.25 1.62 -0.04
N -1.32 -0.42 1.51
SMILES: C#C[C@H]1CC[C@H]2[C@@H](C1)NCC[C@@H]2OC

33
C12H19NO
H 1.41 -0.92 -1.37
C 0.37 -0.15 0.37
H -1.81 -1.79 0.30
H 2.16 -2.21 0.64
H 0.66 3.75 0.65
H -2.12 0.87 -1.12
H -2.99 0.45 0.33
H -1.00 -1.20 -2.56
H 0.40 0.47 -1.69
C -3.15 -1.68 -1.27
C -4.15 -2.06 -1.83
H 1.99 1.97 -0.52
C -1.94 -1.19 -0.61
H -1.11 0.68 1.69
O 2.81 -0.23 0.60
H -5.03 -2.41 -2.31
H 2.70 2.31 1.06
H 3.88 -1.91 0.93
H 1.53 0.43 2.06
C -2.06 0.28 -0.21
C 1.63 0.47 0.97
H 2.69 -1.54 2.20
H -0.61 2.30 -0.67
N -0.65 2.17 0.34
C 0.45 -0.46 -1.12
C 0.56 2.70 0.94
H 0.43 2.68 2.03
C 2.88 -1.54 1.12
C -0.86 0.75 0.62
H 0.19 -1.09 0.89
C 1.81 1.91 0.56
C -0.71 -1.39 -1.52
H -0.40 -2.43 -1.47
SMILES: C#C[C@H]1CC[C@@H]2[C@H](C1)NCC[C@@H]2OC